## Electron affinities of radicals, calculated (gas phase, 298.15 K, ±0.6 kcal/mol)

{"radical": "O=C([N]c1ncc(CCO)s1)NC1CCSC1", "anion": "O=C([N-]c1ncc(CCO)s1)NC1CCSC1", "electron_affinity_kcal_per_mol": 67.8}
{"radical": "[O]CCc1cnc(NC(=O)NC2CCSC2)s1", "anion": "O=C(Nc1ncc(CC[O-])s1)NC1CCSC1", "electron_affinity_kcal_per_mol": 65.4}
{"radical": "O=C([N]C1CCSC1)Nc1ncc(CCO)s1", "anion": "O=C([N-]C1CCSC1)Nc1ncc(CCO)s1", "electron_affinity_kcal_per_mol": 79.7}